Calculated reaction enthalpies from bond strengths (gas phase, 298.15 K, bond dissociation enthalpies in kJ/mol, ±2 kJ/mol)

benzaldehyde (O=Cc1ccccc1) + chlorine (ClCl) → hydrogen chloride (Cl) + O=Cc1ccc(Cl)cc1; broken H-C in benzaldehyde (O=Cc1ccccc1) 472, Cl-Cl in chlorine (ClCl) 242; formed H-Cl in hydrogen chloride (Cl) 431, C-Cl in O=Cc1ccc(Cl)cc1 405; ΔH 714 - 836 = -122 kJ/mol